# Reaction thermochemistry, computed (gas phase, 298.15 K, from a machine-learned potential, ±0.7 kcal/mol)

| reaction | type | heat of reaction (kcal/mol) | Gibbs energy of reaction (kcal/mol) | log10 K |
| --- | --- | --- | --- | --- |
| C=Cc1cccnc1C(C)(C)C + O → CC(O)c1cccnc1C(C)(C)C | addition of water to the C=C bond | -9.4 | 2.0 | -1.5 |
| C=Cc1cccnc1C(C)(C)C + ClCl → C=Cc1ccc(Cl)nc1C(C)(C)C + Cl | chlorination of the aromatic ring | -31.4 | -30.9 | 22.7 |
| C=Cc1cccnc1C(C)C + O[N+](=O)[O-] → C=Cc1ccc([N+](=O)[O-])nc1C(C)C + O | nitration of the aromatic ring with nitric acid | -29.9 | -28.6 | 20.9 |
| C=Cc1cccnc1C(C)C + C → C=C + Cc1cccnc1C(C)C | exchange of groups with methane | 5.8 | 4.8 | -3.5 |
| C=Cc1cccnc1C=O + O → O=Cc1ncccc1CCO | addition of water to the C=C bond | -9.3 | 2.6 | -1.9 |
| C=Cc1cccnc1C=O + OO → C=Cc1cccnc1C(=O)O + O | oxidation of the C(=O)-H group with hydrogen peroxide | -88.1 | -86.2 | 63.2 |
| C=Cc1cccnc1CO + ClCl → C=Cc1c(Cl)ccnc1CO + Cl | chlorination of the aromatic ring | -27.3 | -26.5 | 19.5 |
| C=Cc1cccnc1CO + Br → CC(Br)c1cccnc1CO | addition of hydrogen bromide to the C=C bond | -16.1 | -5.1 | 3.7 |